## Electron affinities of radicals (computed, gas phase, 298.15 K, from a machine-learned potential, ±0.02 eV)

radical: anion; electron affinity (eV)
- O[N]c1ccc(O)c(CC2CCCCSC2)c1: O[N-]c1ccc(O)c(CC2CCCCSC2)c1; 1.363
- [O]c1ccc(NO)cc1CC1CCCCSC1: [O-]c1ccc(NO)cc1CC1CCCCSC1; 2.312
- [O]Nc1ccc2c(c1)C1CCCCCC1C2: [O-]Nc1ccc2c(c1)C1CCCCCC1C2; 0.992
- O[N]c1ccc2c(c1)C1CCCCCC1C2: O[N-]c1ccc2c(c1)C1CCCCCC1C2; 1.219
- [O]Nc1cccc(Cl)n1: [O-]Nc1cccc(Cl)n1; 1.647
- O[N]c1cccc(Cl)n1: O[N-]c1cccc(Cl)n1; 2.138
- [O]Nc1cccc(O)c1: [O-]Nc1cccc(O)c1; 1.176
- O[N]c1cccc(O)c1: O[N-]c1cccc(O)c1; 1.444
- [O]c1cccc(NO)c1: [O-]c1cccc(NO)c1; 2.310
- [O]Nc1cccc(O)c1COc1cncnc1: [O-]Nc1cccc(O)c1COc1cncnc1; 1.553
- O[N]c1cccc(O)c1COc1cncnc1: O[N-]c1cccc(O)c1COc1cncnc1; 1.988
- [O]c1cccc(NO)c1COc1cncnc1: [O-]c1cccc(NO)c1COc1cncnc1; 2.920
- [O]Nc1ccccc1CSc1ccccc1: [O-]Nc1ccccc1CSc1ccccc1; 1.312
- O[N]c1ccccc1CSc1ccccc1: O[N-]c1ccccc1CSc1ccccc1; 1.685
- O[N]c1ccccc1O: O[N-]c1ccccc1O; 1.580
- [O]c1ccccc1NO: [O-]c1ccccc1NO; 2.351
- [O]Nc1cccs1: [O-]Nc1cccs1; 1.120
- O[N]c1cccs1: O[N-]c1cccs1; 1.220
- [O]Nc1ccnc2n[nH]nc12: [O-]Nc1ccnc2n[nH]nc12; 2.013
- O[N]c1ccnc2n[nH]nc12: O[N-]c1ccnc2n[nH]nc12; 2.347
- ONc1ccnc2c1=N[N]N=2: ONc1ccnc2n[n-]nc12; 3.603
- [O]Nc1ccns1: [O-]Nc1ccns1; 1.621
- O[N]c1ccns1: O[N-]c1ccns1; 1.861
- O[N]c1cn[nH]c1S: O[N-]c1cn[nH]c1S; 1.152
- ONC1=C(S)[N]N=C1: ONc1cn[n-]c1S; 2.859
- ONc1cn[nH]c1[S]: ONc1cn[nH]c1[S-]; 2.516
- [O]Nc1cn[nH]n1: [O-]Nc1cn[nH]n1; 1.015
- O[N]c1cn[nH]n1: O[N-]c1cn[nH]n1; 1.493
- ONC1=N[N]N=C1: ONc1cn[n-]n1; 3.043